Calculated positions (bohr), relaxed molecules. Atoms in no particular order

atom x y z
C1 0.570 3.959 1.084
H2 -1.787 2.141 -2.614
H3 1.212 -2.702 1.312
N4 -1.165 0.617 -3.586
C5 0.247 1.172 1.933
H6 1.680 0.884 5.960
H7 2.769 -0.569 -0.724
C8 -0.936 -1.575 -1.921
H9 -1.657 0.885 2.679
H10 -1.079 4.966 0.371
C11 1.469 4.584 3.786
H12 1.798 -3.321 -4.440
C13 -1.056 -5.998 -3.734
H14 3.006 5.929 4.000
C15 0.966 -0.984 0.194
H16 4.014 1.337 3.591
H17 2.105 4.127 -0.279
C18 2.070 1.754 4.138
N19 -5.323 -2.729 0.155
H20 -2.433 0.256 -4.972
H21 -2.821 -6.447 -2.805
C22 0.040 -3.750 -3.483
H23 -0.106 5.163 4.979
H24 -0.198 -7.447 -4.885
C25 -3.390 -2.256 -0.749

Bonds of each atom but hydrogen, with their lengths:
C1: C5 2.931, H10 2.060, C11 2.915, H17 2.060
N4: H2 1.912, C8 2.762, H20 1.913
C5: C1 2.931, H9 2.065, C15 2.862, C18 2.920
C8: N4 2.762, C15 2.905, C22 2.850, C25 2.803
C11: C1 2.915, H14 2.054, C18 2.914, H23 2.059
C13: H21 2.044, C22 2.514, H24 2.040
C15: H3 2.064, C5 2.862, H7 2.065, C8 2.905
C18: C5 2.920, H6 2.056, C11 2.914, H16 2.062
N19: C25 2.186
C22: C8 2.850, H12 2.047, C13 2.514
C25: C8 2.803, N19 2.186

Double bond: C13=C22
Triple bond: N19#C25

SMILES: C=C[C@@](N)(C#N)CC1CCC1

Atoms in the order of the SMILES: C13, C22, C8, N4, C25, N19, C15, C5, C18, C11, C1

---

atom x y z
C1 -0.278 -1.142 1.243
H2 1.129 2.961 -5.666
H3 1.092 -1.510 8.391
C4 1.238 1.272 -4.526
H5 1.220 2.624 1.417
C6 -0.357 -3.463 5.136
C7 0.709 -1.411 6.388
C8 0.793 0.921 2.458
C9 1.277 0.769 5.041
C10 -0.797 1.016 -2.658
C11 3.850 0.314 -3.870
H12 -7.779 2.028 2.339
C13 -6.305 2.232 0.994
H14 -0.811 -5.168 6.163
H15 2.800 -0.896 -7.749
C16 -4.620 2.444 -0.531
H17 5.431 1.429 -4.518
C18 2.293 -1.064 -5.782
H19 -1.692 -4.907 1.559
C20 -0.855 -3.338 2.564
C21 -2.646 2.724 -2.323
H22 4.079 -0.558 -2.041
H23 -2.618 4.408 -3.479
O24 -0.736 -1.208 -1.319
H25 1.484 -2.848 -5.219
H26 2.106 2.375 5.991

Bonds of each atom but hydrogen, with their lengths:
C1: C8 2.623, C20 2.627, O24 2.603
C4: H2 2.041, C10 2.774, C11 2.858, C18 2.854
C6: C7 2.630, H14 2.042, C20 2.623
C7: H3 2.042, C6 2.630, C9 2.625
C8: C1 2.623, H5 2.041, C9 2.632
C9: C7 2.625, C8 2.632, H26 2.042
C10: C4 2.774, C21 2.539, O24 2.597
C11: C4 2.858, H17 2.040, C18 2.825, H22 2.039
C13: H12 2.006, C16 2.282
C16: C13 2.282, C21 2.681
C18: C4 2.854, C11 2.825, H15 2.038, H25 2.038
C20: C1 2.627, C6 2.623, H19 2.043
C21: C10 2.539, C16 2.681, H23 2.043
O24: C1 2.603, C10 2.597

Double bond: C10=C21
Triple bond: C13#C16
Aromatic bonds: C1:C8, C1:C20, C6:C7, C6:C20, C7:C9, C8:C9

C21=C10 Z: C16 and O24 on the same side

SMILES: C#C/C=C(\Oc1ccccc1)C1CC1

Atoms in the order of the SMILES: C13, C16, C21, C10, O24, C1, C20, C6, C7, C9, C8, C4, C11, C18

---

atom x y z
C1 2.674 2.553 -1.651
H2 -7.515 -7.464 2.456
H3 4.860 0.370 -7.282
H4 2.684 -1.102 -3.404
H5 -5.029 0.197 1.650
H6 2.946 6.402 -0.402
C7 -6.500 -3.574 1.883
H8 5.119 7.881 -4.274
H9 -3.904 -8.321 5.301
C10 -4.793 -1.668 2.459
C11 5.121 4.214 -6.011
H12 -1.921 1.514 5.616
C13 3.365 5.093 -1.910
H14 -0.879 -4.922 6.325
C15 -6.187 -5.979 2.906
C16 6.389 5.066 -8.250
C17 0.385 0.929 2.466
H18 -8.074 -3.189 0.640
C19 -2.759 -2.135 4.067
C20 3.220 0.856 -3.607
C21 -0.919 -0.041 4.703
C22 -2.455 -4.541 5.081
H23 0.476 -0.728 6.056
C24 1.428 1.691 0.583
C25 4.436 1.678 -5.773
C26 4.583 5.922 -4.074
N27 7.416 5.750 -10.059
C28 -4.162 -6.458 4.503

Bonds of each atom but hydrogen, with their lengths:
C1: C13 2.645, C20 2.646, C24 2.699
C7: C10 2.623, C15 2.632, H18 2.042
C10: H5 2.047, C7 2.623, C19 2.635
C11: C16 2.711, C25 2.638, C26 2.638
C13: C1 2.645, H6 2.040, C26 2.618
C15: H2 2.042, C7 2.632, C28 2.623
C16: C11 2.711, N27 2.190
C17: C21 2.765, C24 2.283
C19: C10 2.635, C21 2.859, C22 2.629
C20: C1 2.646, H4 2.040, C25 2.616
C21: H12 2.063, C17 2.765, C19 2.859, H23 2.061
C22: H14 2.044, C19 2.629, C28 2.631
C24: C1 2.699, C17 2.283
C25: H3 2.041, C11 2.638, C20 2.616
C26: H8 2.041, C11 2.638, C13 2.618
N27: C16 2.190
C28: H9 2.043, C15 2.623, C22 2.631

Triple bonds: C16#N27, C17#C24
Aromatic bonds: C1:C13, C1:C20, C7:C10, C7:C15, C10:C19, C11:C25, C11:C26, C13:C26, C15:C28, C19:C22, C20:C25, C22:C28

SMILES: N#Cc1ccc(C#CCc2ccccc2)cc1

Atoms in the order of the SMILES: N27, C16, C11, C25, C20, C1, C24, C17, C21, C19, C10, C7, C15, C28, C22, C13, C26

---

atom x y z
C1 1.338 -0.449 1.297
C2 0.630 2.160 -3.380
H3 -4.011 -0.034 2.785
C4 -0.401 -0.070 -2.813
H5 1.539 -6.290 4.323
H6 3.287 -2.043 4.542
H7 -2.256 -0.877 5.535
H8 -1.543 -1.082 -4.173
F9 2.479 3.621 -7.119
S10 -0.054 2.200 2.981
H11 3.072 0.320 0.476
H12 -0.915 2.001 -7.148
C13 1.969 -2.559 3.064
H14 -0.323 -5.404 1.491
C15 0.226 3.215 -5.935
C16 1.000 -4.876 2.952
C17 -2.795 0.663 4.286
H18 -3.796 2.100 5.359
H19 1.720 3.290 -2.079
F20 -0.927 5.514 -5.808
O21 -0.237 -1.400 -0.645

Bonds of each atom but hydrogen, with their lengths:
C1: S10 3.434, H11 2.067, C13 2.824, O21 2.675
C2: C4 2.521, C15 2.794, H19 2.039
C4: C2 2.521, H8 2.044, O21 2.549
F9: C15 2.577
S10: C1 3.434, C17 3.403
C13: C1 2.824, H6 2.046, C16 2.514
C15: C2 2.794, F9 2.577, H12 2.061, F20 2.575
C16: H5 2.042, C13 2.514, H14 2.040
C17: H3 2.054, H7 2.055, S10 3.403, H18 2.054
F20: C15 2.575
O21: C1 2.675, C4 2.549

Double bonds: C2=C4, C13=C16

C1 [C@@H]: H11, O21, S10 clockwise seen from C13
C4=C2 E: O21 and C15 on opposite sides

SMILES: C=C[C@@H](O/C=C/C(F)F)SC

Atoms in the order of the SMILES: C16, C13, C1, O21, C4, C2, C15, F20, F9, S10, C17

---

atom x y z
C1 1.152 0.703 -1.831
Si2 -4.157 3.062 0.929
H3 -3.083 -2.816 4.023
H4 -6.136 3.226 -1.015
H5 0.926 -5.702 -2.349
C6 3.846 -3.600 -0.495
C7 4.767 -1.236 0.191
C8 -0.353 3.038 -2.426
C9 1.611 -3.847 -1.840
H10 0.865 4.500 -3.211
H11 -4.613 4.693 3.133
C12 -2.516 -0.880 3.644
O13 -4.122 0.094 1.727
C14 0.274 -1.682 -2.500
H15 -1.810 2.599 -3.827
H16 6.515 -1.091 1.235
O17 -1.463 4.070 -0.202
H18 -2.685 0.221 5.380
H19 -1.491 -1.863 -3.516
Cl20 5.519 -6.281 0.353
H21 4.099 2.751 0.057
H22 -0.550 -0.863 3.025
C23 3.410 0.903 -0.486

Bonds of each atom but hydrogen, with their lengths:
C1: C8 2.841, C14 2.628, C23 2.636
Si2: H4 2.779, H11 2.780, O13 3.074, O17 3.091
C6: C7 2.628, C9 2.620, Cl20 3.272
C7: C6 2.628, H16 2.041, C23 2.622
C8: C1 2.841, H10 2.058, H15 2.068, O17 2.691
C9: H5 2.042, C6 2.620, C14 2.629
C12: H3 2.053, O13 2.684, H18 2.063, H22 2.061
O13: Si2 3.074, C12 2.684
C14: C1 2.628, C9 2.629, H19 2.045
O17: Si2 3.091, C8 2.691
Cl20: C6 3.272
C23: C1 2.636, C7 2.622, H21 2.046

Aromatic bonds: C1:C14, C1:C23, C6:C7, C6:C9, C7:C23, C9:C14

SMILES: CO[SiH2]OCc1ccc(Cl)cc1

Atoms in the order of the SMILES: C12, O13, Si2, O17, C8, C1, C14, C9, C6, Cl20, C7, C23

---

atom x y z
C1 -0.453 -1.960 3.582
H2 3.188 -2.126 1.825
C3 1.186 -1.858 1.515
H4 6.903 1.840 -3.960
H5 -2.633 -0.614 8.149
O6 -4.795 -1.734 5.076
C7 -3.899 -2.132 7.563
H8 -2.923 -3.940 7.722
O9 6.264 -3.075 -1.815
H10 -5.984 -1.066 0.511
H11 -1.374 4.548 -5.404
O12 1.998 6.045 -3.816
H13 -3.069 -0.898 -3.140
C14 4.884 -1.499 -2.692
N15 5.303 0.849 -3.683
C16 0.286 -1.464 -0.916
H17 1.410 -2.515 -4.670
C18 -3.036 -1.665 3.209
C19 -3.970 -1.278 0.768
H20 2.231 1.712 -6.179
C21 1.638 3.612 -2.690
C22 -2.324 -1.189 -1.258
H23 0.316 -2.280 5.442
H24 1.981 3.554 -0.672
C25 -0.514 5.065 -3.620
C26 2.015 -1.265 -3.149
C27 2.649 1.439 -4.178
H28 -1.721 6.031 -2.282
H29 -5.559 -2.142 8.766

Bonds of each atom but hydrogen, with their lengths:
C1: C3 2.640, C18 2.626, H23 2.038
C3: C1 2.640, H2 2.044, C16 2.622
O6: C7 2.673, C18 2.566
C7: H5 2.062, O6 2.673, H8 2.061, H29 2.050
O9: C14 2.271
O12: C21 2.705, C25 2.704
C14: O9 2.271, N15 2.583, C26 2.915
N15: H4 1.902, C14 2.583, C27 2.763
C16: C3 2.622, C22 2.647, C26 2.831
C18: C1 2.626, O6 2.566, C19 2.642
C19: H10 2.041, C18 2.642, C22 2.612
C21: O12 2.705, H24 2.048, C25 2.758, C27 2.821
C22: H13 2.045, C16 2.647, C19 2.612
C25: H11 2.047, O12 2.704, C21 2.758, H28 2.045
C26: C14 2.915, C16 2.831, H17 2.060, C27 2.962
C27: N15 2.763, H20 2.062, C21 2.821, C26 2.962

Double bond: O9=C14
Aromatic bonds: C1:C3, C1:C18, C3:C16, C16:C22, C18:C19, C19:C22

SMILES: COc1ccc([C@@H]2C(=O)N[C@@H]2[C@@H]2CO2)cc1

Atoms in the order of the SMILES: C7, O6, C18, C1, C3, C16, C26, C14, O9, N15, C27, C21, C25, O12, C22, C19

---

atom x y z
O1 3.295 -3.537 5.264
H2 -0.629 0.751 -4.316
C3 1.829 -3.349 3.140
C4 -0.246 -0.242 0.753
O5 -5.540 0.031 -2.952
H6 -4.628 0.984 -6.635
O7 1.184 -0.719 2.781
H8 5.661 -0.464 4.669
H9 6.798 -2.928 6.645
H10 -1.853 5.638 -1.495
C11 5.749 -2.502 4.937
H12 -5.721 3.434 -4.656
O13 -0.957 -1.901 -0.668
C14 -1.784 2.447 -4.157
C15 -4.532 1.752 -4.717
C16 -1.481 3.626 -1.609
H17 -0.588 3.555 2.264
H18 2.805 -3.995 1.439
H19 -1.157 3.784 -5.597
H20 0.106 -4.420 3.441
H21 -4.188 -1.052 -2.386
C22 -0.809 2.479 0.543
H23 6.689 -3.370 3.317

Bonds of each atom but hydrogen, with their lengths:
O1: C3 2.588, C11 2.683
C3: O1 2.588, O7 2.732, H18 2.065, H20 2.051
C4: O7 2.527, O13 2.297, C22 2.787
O5: C15 2.663, H21 1.822
O7: C3 2.732, C4 2.527
C11: O1 2.683, H8 2.057, H9 2.049, H23 2.064
O13: C4 2.297
C14: H2 2.058, C15 2.889, C16 2.824, H19 2.063
C15: O5 2.663, H6 2.068, H12 2.061, C14 2.889
C16: H10 2.049, C14 2.824, C22 2.529
C22: C4 2.787, C16 2.529, H17 2.042

Double bonds: C4=O13, C16=C22

C22=C16 Z: C4 and C14 on the same side

SMILES: COCOC(=O)/C=C\CCO

Atoms in the order of the SMILES: C11, O1, C3, O7, C4, O13, C22, C16, C14, C15, O5

---

atom x y z
H1 -3.521 0.142 -1.765
H2 -0.040 -0.214 4.575
H3 -6.276 -1.200 -0.429
C4 0.927 1.044 0.927
C5 5.507 1.388 -4.557
C6 -3.268 -0.586 2.210
H7 -4.020 0.513 5.966
O8 3.535 4.569 -2.122
C9 -4.777 0.074 4.120
H10 2.973 -1.601 -1.228
O11 0.467 -3.236 2.136
C12 3.790 2.314 -2.457
C13 -0.440 -0.755 2.616
C14 -4.221 -1.215 -0.382
H15 -3.552 -3.069 -0.973
H16 0.517 3.034 1.199
C17 2.551 0.366 -0.880
H18 -6.802 0.203 3.876
Cl19 3.870 -0.748 -6.580
H20 7.112 0.371 -3.772
H21 -0.472 -4.370 3.193
H22 6.138 2.983 -5.674

Bonds of each atom but hydrogen, with their lengths:
C4: C13 2.821, H16 2.050, C17 2.522
C5: C12 2.866, Cl19 3.367, H20 2.056, H22 2.047
C6: C9 2.522, C13 2.862, C14 2.832
O8: C12 2.294
C9: C6 2.522, H7 2.043, H18 2.044
O11: C13 2.685, H21 1.812
C12: C5 2.866, O8 2.294, C17 2.796
C13: H2 2.071, C4 2.821, C6 2.862, O11 2.685
C14: H1 2.060, H3 2.056, C6 2.832, H15 2.058
C17: C4 2.522, H10 2.042, C12 2.796
Cl19: C5 3.367

Double bonds: C4=C17, C6=C9, O8=C12

C13 [C@@H]: H2, O11, C4 clockwise seen from C6
C4=C17 E: C13 and C12 on opposite sides

SMILES: C=C(C)[C@@H](O)/C=C/C(=O)CCl

Atoms in the order of the SMILES: C9, C6, C14, C13, O11, C4, C17, C12, O8, C5, Cl19